# Geometry (calculated, gas phase, Å, at the energy minimum)

## NCC[C@H](Cl)CC(=O)O, C5H10ClNO2

Rotational constants (GHz): 1.722, 0.868, 0.635

19
C5H10ClNO2
H 0.731 0.883 0.544
H -0.833 1.679 0.354
H -1.654 -0.387 1.674
Cl -2.308 -0.193 -1.204
H 1.617 1.082 -2.967
H -1.680 -1.931 0.857
O 1.290 -1.469 1.304
C -1.073 -1.040 1.021
H -0.128 -0.988 -0.917
C 0.170 -1.478 1.746
N 1.336 0.723 -2.065
C -0.761 -0.360 -0.298
H 2.171 0.652 -1.499
H 0.719 -2.212 3.371
H -0.478 1.728 -2.116
H 0.755 2.614 -1.225
C -0.122 1.005 -0.129
C 0.364 1.613 -1.434
O -0.118 -1.921 2.986

## NC(=O)[C@H]1CCC[C@]2(S(=O)(=O)c3cccnn3)C[C@H]12, C12H15N3O3S

Rotational constants (GHz): 0.534, 0.314, 0.244

34
C12H15N3O3S
H 0.111 -2.920 -1.767
N -0.110 -0.038 1.988
C 1.056 -0.648 1.857
C 0.518 -0.913 -0.880
N -0.313 0.789 3.012
H -0.341 0.595 -3.419
H -2.376 -0.393 -2.597
H -3.128 1.243 0.978
O 0.344 -2.910 0.783
H 0.877 2.327 -2.018
C 0.668 0.962 3.894
S 1.183 -1.789 0.485
C 1.261 0.365 -1.239
H 2.678 0.533 4.541
H -1.743 0.223 0.825
N -2.548 0.661 0.400
C -2.675 0.823 -0.935
H -1.512 -1.671 -0.451
H 0.269 -1.548 -2.970
C -1.721 0.044 -1.841
O 2.591 -1.976 0.284
C 1.916 0.345 3.800
C 0.308 1.508 -1.579
H 0.431 1.634 4.706
C -0.962 -1.084 -1.173
C 2.131 -0.491 2.728
C 0.042 -1.860 -1.961
H -0.150 1.890 -0.663
C -0.788 1.049 -2.531
O -3.515 1.552 -1.437
H -1.394 1.887 -2.870
H 1.908 0.657 -0.410
H 1.923 0.161 -2.082
H 3.062 -1.007 2.543

## NC(=O)[C@H]1CCC[C@@]2(S(=O)(=O)c3cccnn3)C[C@H]12, C12H15N3O3S

Rotational constants (GHz): 0.863, 0.214, 0.202

34
C12H15N3O3S
O 3.848 -1.995 -1.500
C -0.922 -0.809 -1.363
N -1.809 0.322 2.538
H -0.289 -0.594 -3.427
C 3.534 -1.023 -0.839
C -0.210 -0.594 -0.043
H -0.152 0.861 -2.469
C 2.147 -0.408 -0.884
H 4.059 0.289 0.658
C 0.348 -1.466 1.091
N -2.897 0.314 3.302
O -0.471 2.002 -0.550
H -1.902 -0.331 -1.425
C 0.020 -0.211 -2.453
H 0.549 -0.926 2.002
H -2.706 2.550 0.175
H -4.766 1.046 3.646
H -4.794 2.554 1.643
H -1.068 -1.881 -1.503
N 4.390 -0.413 0.023
H 2.180 0.606 -0.490
O 0.831 1.321 1.445
S -0.248 1.083 0.532
C 1.136 -1.264 -0.157
H 1.805 -1.449 -2.701
H 1.004 -2.155 -0.765
C -3.934 1.939 1.861
H -0.052 -2.462 1.220
C -3.921 1.102 2.974
C -1.777 1.106 1.468
H 2.063 0.262 -2.957
H 5.270 -0.859 0.206
C -2.812 1.943 1.061
C 1.551 -0.459 -2.319

## NC(=O)[C@H]1CCC[C@@]2(S(=O)(=O)c3cccnn3)C[C@@H]12, C12H15N3O3S

Rotational constants (GHz): 0.610, 0.252, 0.224

34
C12H15N3O3S
H 2.735 1.974 3.895
H -1.513 -1.663 -2.085
H 2.413 -2.182 2.810
N 1.965 1.566 2.055
C 1.807 -0.637 1.442
C -1.968 0.164 0.758
N 1.631 0.645 1.153
H 0.250 -2.029 -2.433
H 3.098 -0.425 4.529
C -2.336 0.720 -0.610
O -2.332 0.973 -3.441
H -2.934 0.003 -1.174
N -0.577 2.393 -3.364
C -1.284 -1.193 0.629
H -2.014 -1.955 0.352
C -1.408 1.465 -2.821
C 2.684 -0.164 3.567
C 2.323 -1.119 2.643
C -1.074 1.061 -1.393
H 0.928 0.197 -1.716
O 1.173 -3.054 0.819
C 2.482 1.171 3.217
H -1.298 0.865 1.263
H -0.569 1.891 -0.890
C -0.082 -0.084 -1.449
C -0.174 -1.179 -0.410
H -2.857 0.059 1.380
H -0.876 -1.501 1.593
O 2.333 -1.685 -0.895
H 0.212 2.747 -2.860
S 1.362 -1.798 0.152
H -0.683 2.619 -4.336
H -2.942 1.621 -0.512
C -0.474 -1.462 -1.867

## CC(=O)O[C@H]1C[C@@H](S)OC1=O, C6H8O4S

Rotational constants (GHz): 1.534, 0.751, 0.637

19
C6H8O4S
H -0.782 1.494 0.232
H -0.190 1.998 -2.616
O -0.875 -1.049 0.530
O 1.003 -1.809 -1.565
H 1.581 2.073 0.093
H -1.638 -0.899 -1.302
C 0.471 -0.743 -1.488
C 0.180 -0.797 1.331
O 0.912 0.361 -2.118
H 0.391 -2.620 2.362
C 0.111 -1.593 2.593
H -0.902 -1.601 2.987
C -0.929 1.090 -0.763
C 0.200 1.543 -1.709
C -0.828 -0.428 -0.751
H -1.893 1.430 -1.131
H 0.806 -1.184 3.316
O 1.061 -0.033 1.023
S 1.323 2.767 -1.024

## C=C[C@H](C=O)S/C=C\CC(=O)O, C8H10O3S

Rotational constants (GHz): 1.504, 0.344, 0.327

22
C8H10O3S
H -0.630 -0.371 -1.807
H 0.895 1.731 -1.268
H -2.650 -0.345 -0.501
H -1.993 -2.082 1.545
C 1.923 -0.577 -2.516
H 3.632 1.769 0.124
C -2.875 -0.276 2.154
C -1.723 -0.638 -0.027
O -2.843 -0.561 3.472
H -3.569 -0.067 3.874
H 2.351 -1.572 -2.724
C -1.791 -1.014 1.416
O -3.686 0.466 1.669
H -0.839 -0.831 1.919
H 2.485 3.194 -0.131
H 3.059 -0.405 -0.719
C 2.694 2.143 -0.263
O 1.326 0.042 -3.363
C 2.074 -0.112 -1.086
C -0.607 -0.648 -0.760
C 1.827 1.342 -0.880
S 0.939 -1.189 -0.129